Electron affinities of radicals (calculated, gas phase, 298.15 K, from a machine-learned potential, ±2 kJ/mol)

radical: anion, electron affinity (kJ/mol)
- [C]#Cc1nc(C(N)=O)co1: [C-]#Cc1nc(C(N)=O)co1, 378.0
- C#Cc1nc(C([NH])=O)co1: C#Cc1nc(C([NH-])=O)co1, 307.0
- [C]#Cc1nc(C)co1: [C-]#Cc1nc(C)co1, 339.6
- [C]#Cc1nc(C2CC2)co1: [C-]#Cc1nc(C2CC2)co1, 331.2
- [C]#Cc1nc(C=C)co1: [C-]#Cc1nc(C=C)co1, 351.6
- [C]#Cc1nc(C=O)co1: [C-]#Cc1nc(C=O)co1, 382.2
- [C]#Cc1nc(CO)co1: [C-]#Cc1nc(CO)co1, 362.9
- C#Cc1nc(C[O])co1: C#Cc1nc(C[O-])co1, 223.1
- [C]#Cc1nc(Cl)co1: [C-]#Cc1nc(Cl)co1, 369.7
- [C]#Cc1nc(N)co1: [C-]#Cc1nc(N)co1, 322.5
- C#Cc1nc([NH])co1: C#Cc1nc([NH-])co1, 157.0